Proton affinities of C=CC=CC(=O)C(F)F, computed (isolated molecules, 298.15 K, from a machine-learned potential, ±2 kJ/mol)

{"ion_formed": "C=CC=CC(=[OH+])C(F)F", "atom": "O", "proton_affinity_kj_per_mol": 824.4}